## Tautomeric equilibria (computed, isolated molecules, 298.15 K, ±0.7 kcal/mol)

| tautomer A | tautomer B | ΔH (A to B) (kcal/mol) | ΔG (A to B) (kcal/mol) |
| --- | --- | --- | --- |
| C=C(O)OCC(C)OC(O)=CC(F)(F)F | CC(=O)OCC(C)OC(=O)CC(F)(F)F | -53.7 | -53.5 |
| C=C(O)OCC(C)OC(=O)CC(F)(F)F | CC(=O)OCC(C)OC(=O)CC(F)(F)F | -27.5 | -27.2 |
| CC(=O)OCC(C)OC(O)=CC(F)(F)F | CC(=O)OCC(C)OC(=O)CC(F)(F)F | -23.8 | -23.5 |